**Weakest bonds (calculated, isolated molecules, 298.15 K, ±0.5 kcal/mol)**

| molecule | weakest bond | bond dissociation enthalpy (kcal/mol) |
| --- | --- | --- |
| O=CCOC(=O)CO[N+](=O)[O-] | N-O | 42.1 |
| CP(C)CC(=O)OO | O-O | 45.8 |